**Enthalpies of isomers (computed, gas phase, 298.15 K, machine-learned potential, ±0.4 kcal/mol)**

C10H14O:

isomer: enthalpy above the lowest of these (kcal/mol)
CC(C)[C@@H](O)c1ccccc1: 0.0
CC#C[C@@H]1CC[C@@H]1CC(C)=O: 53.6
CC(C)(C)[C@@H]1C=CC=CC1=O: 16.2
C[C@@H](CO)Cc1ccccc1: 2.9
C[C@@H](CCO)c1ccccc1: 3.4
O=C[C@@H](/C=C\C1CC1)C1CC1: 63.9
CCCOCc1ccccc1: 12.3
Cc1ccc([C@@H](C)CO)cc1: 0.5
C=C/C=C(\CC)C(=O)C(=C)C: 35.8
CC[C@@H](CO)c1ccccc1: 2.8
C=C[C@@H](C=O)/C=C/C1CCC1: 56.5
C#C[C@H]1CC[C@H]([C@@H]2CO2)CC1: 63.6

C9H11N7O2:

COC(=O)[C@@H]1C[C@H](/N=C\n2nnnc2C#N)CN1: 5.3
COC(=O)[C@@H]1C[C@@H](/N=C/n2nnnc2C#N)CN1: 0.9
COC(=O)[C@@H]1C[C@@H](/N=C\n2nnnc2C#N)CN1: 5.1
COC(=O)[C@@H]1C[C@H](/N=C/n2nnnc2C#N)CN1: 0.0